## Calculated bonds broken and formed (isolated molecules, 298.15 K, bond dissociation enthalpies in kcal/mol, from a machine-learned potential, ±0.4 kcal/mol)

CCC#CCO + hydrogen bromide (Br) -> OCC#CBr + ethane (CC)
Broken: C-C in CCC#CCO 124.4, Br-H in hydrogen bromide (Br) 87.2
Formed: C-Br in OCC#CBr 95.5, C-H in ethane (CC) 101.0
ΔH = 211.6 - 196.5 = 15.1 kcal/mol